## Computed deprotonation enthalpies (isolated molecules, 298.15 K, machine-learned potential, ±0.4 kcal/mol)

### C#CCC(=O)C=O

| ion formed | atom | deprotonation enthalpy (kcal/mol) |
| --- | --- | --- |
| C#C[CH-]C(=O)C=O | C | 336.0 |
| [C-]#CCC(=O)C=O | C | 367.5 |

### NC=C(O)C1CC1

| ion formed | atom | deprotonation enthalpy (kcal/mol) |
| --- | --- | --- |
| NC=C([O-])C1CC1 | O | 354.7 |
| [NH-]C=C(O)C1CC1 | N | 371.6 |